Conformers (computed, gas phase, atoms numbered as in the SMILES, hydrogens last, ±0.4 kJ/mol)

O=CC/C=C\c1cccc(O)c1

conformer: shape | energy above the lowest (kJ/mol)
1: O1-C2-C3-C4 -115°; C2-C3-C4-C5 101°; C4-C5-C6-C7 145°; C9-C10-O11-H21 -179° | 0.00
2: O1-C2-C3-C4 -16°; C2-C3-C4-C5 101°; C4-C5-C6-C7 131°; C9-C10-O11-H21 177° | 4.25
3: O1-C2-C3-C4 -119°; C2-C3-C4-C5 103°; C4-C5-C6-C7 -37°; C9-C10-O11-H21 0° | 4.89
4: O1-C2-C3-C4 -119°; C2-C3-C4-C5 103°; C4-C5-C6-C7 -37°; C9-C10-O11-H21 -180° | 5.29
5: O1-C2-C3-C4 -7°; C2-C3-C4-C5 106°; C4-C5-C6-C7 -47°; C9-C10-O11-H21 -1° | 6.15

O=CC/C=C/c1cccc([N+](=O)[O-])c1

1: O1-C2-C3-C4 5°; C2-C3-C4-C5 130°; C4-C5-C6-C7 19°; C9-C10-N11-O12 179° | 0.00
2: O1-C2-C3-C4 -2°; C2-C3-C4-C5 -127°; C4-C5-C6-C7 179°; C9-C10-N11-O12 0° | 1.14
3: O1-C2-C3-C4 116°; C2-C3-C4-C5 109°; C4-C5-C6-C7 17°; C9-C10-N11-O12 179° | 2.08
4: O1-C2-C3-C4 117°; C2-C3-C4-C5 109°; C4-C5-C6-C7 172°; C9-C10-N11-O12 179° | 2.43